# Bond strengths (calculated, isolated molecules, 298.15 K, ±0.6 kcal/mol)

## ClCC1C2CC12

bond	radicals formed	bond dissociation enthalpy (kcal/mol)
C-Cl	chlorine atom, [Cl] + [CH2]C1C2CC12	81.2
C-C	[CH2]Cl + [CH]1C2CC12	89.1
C-H	Cl[CH]C1C2CC12 + hydrogen atom, [H]	94.9
C-H	ClC[C]1C2CC12 + hydrogen atom, [H]	96.6
C-H	ClCC1C2[CH]C21 + hydrogen atom, [H]	99.8
C-H	ClCC1[C]2CC21 + hydrogen atom, [H]	113.0

## CC(C)(C)c1cccc(OCC(=O)O)c1

bond	radicals formed	bond dissociation enthalpy (kcal/mol)
C-O	CC(C)(C)c1cccc([O])c1 + [CH2]C(=O)O	58.7
C-C	methyl radical, [CH3] + C[C](C)c1cccc(OCC(=O)O)c1	75.7
C-C	[CH2]Oc1cccc(C(C)(C)C)c1 + O=[C]O	86.9
C-H	CC(C)(C)c1cccc(O[CH]C(=O)O)c1 + hydrogen atom, [H]	88.3
C-C	tert-butyl radical, C[C](C)C + O=C(O)COc1c[c]ccc1	98.5
C-O	CC(C)(C)c1c[c]ccc1 + [O]CC(=O)O	101.5
C-H	[CH2]C(C)(C)c1cccc(OCC(=O)O)c1 + hydrogen atom, [H]	102.0
C-O	CC(C)(C)c1cccc(OC[C]=O)c1 + hydroxyl radical, [OH]	108.5
O-H	CC(C)(C)c1cccc(OCC([O])=O)c1 + hydrogen atom, [H]	110.4
C-H	CC(C)(C)c1[c]c(OCC(=O)O)ccc1 + hydrogen atom, [H]	110.7
C-H	CC(C)(C)c1c[c]cc(OCC(=O)O)c1 + hydrogen atom, [H]	112.4
C-H	CC(C)(C)c1[c]ccc(OCC(=O)O)c1 + hydrogen atom, [H]	112.5
C-H	CC(C)(C)c1cc[c]c(OCC(=O)O)c1 + hydrogen atom, [H]	112.6

## N#Cc1ccc(C2C(=O)OCC2N)cc1

bond	radicals formed	bond dissociation enthalpy (kcal/mol)
C-H	N#Cc1ccc([C]2C(=O)OCC2N)cc1 + hydrogen atom, [H]	83.4
C-N	N#Cc1ccc(C2[CH]COC2=O)cc1 + amino radical, [NH2]	86.6
C-H	N#Cc1ccc(C2[C](N)COC2=O)cc1 + hydrogen atom, [H]	91.9
C-H	N#Cc1ccc(C2C(=O)O[CH]C2N)cc1 + hydrogen atom, [H]	97.9
C-C	N#Cc1cc[c]cc1 + NC1[CH]C(=O)OC1	98.8
N-H	N#Cc1ccc(C2C(=O)OCC2[NH])cc1 + hydrogen atom, [H]	101.2
C-H	N#Cc1c[c]c(C2C(=O)OCC2N)cc1 + hydrogen atom, [H]	113.1
C-H	N#Cc1[c]cc(C2C(=O)OCC2N)cc1 + hydrogen atom, [H]	114.7
C-C	[C]#N + NC1COC(=O)C1c1cc[c]cc1	133.6

## CC(C)c1ccc(Cc2ccccc2)[nH]1

bond	radicals formed	bond dissociation enthalpy (kcal/mol)
C-C	methyl radical, [CH3] + C[CH]c1ccc(Cc2ccccc2)[nH]1	74.1
C-H	CC(C)c1ccc([CH]c2ccccc2)[nH]1 + hydrogen atom, [H]	79.4
C-H	C[C](C)c1ccc(Cc2ccccc2)[nH]1 + hydrogen atom, [H]	83.7
C-C	[CH2]c1ccc(C(C)C)[nH]1 + phenyl radical, [c]1ccccc1	88.1
N-H	CC(C)C1=CC=C(Cc2ccccc2)[N]1 + hydrogen atom, [H]	89.2
C-C	CC(C)c1cc[c][nH]1 + benzyl radical, [CH2]c1ccccc1	99.1
C-H	[CH2]C(C)c1ccc(Cc2ccccc2)[nH]1 + hydrogen atom, [H]	101.6
C-C	isopropyl radical, C[CH]C + [c]1ccc(Cc2ccccc2)[nH]1	108.7
C-H	CC(C)c1ccc(Cc2c[c]ccc2)[nH]1 + hydrogen atom, [H]	112.4
C-H	CC(C)c1ccc(Cc2[c]cccc2)[nH]1 + hydrogen atom, [H]	112.8
C-H	CC(C)c1ccc(Cc2cc[c]cc2)[nH]1 + hydrogen atom, [H]	112.8
C-H	CC(C)c1[c]cc(Cc2ccccc2)[nH]1 + hydrogen atom, [H]	118.9
C-H	CC(C)c1c[c]c(Cc2ccccc2)[nH]1 + hydrogen atom, [H]	119.1

## N#CCNC(=O)OCCl

bond	radicals formed	bond dissociation enthalpy (kcal/mol)
C-Cl	[CH2]OC(=O)NCC#N + chlorine atom, [Cl]	82.9
C-N	[CH2]C#N + [NH]C(=O)OCCl	86.0
C-H	N#C[CH]NC(=O)OCCl + hydrogen atom, [H]	87.3
C-O	N#CCNC([O])=O + [CH2]Cl	88.3
C-O	N#CCN[C]=O + [O]CCl	97.2
C-H	N#CCNC(=O)O[CH]Cl + hydrogen atom, [H]	99.1
C-N	N#CC[NH] + O=[C]OCCl	102.4
N-H	N#CC[N]C(=O)OCCl + hydrogen atom, [H]	110.8
C-C	[C]#N + [CH2]NC(=O)OCCl	111.4

## CC(=O)c1cccc2cc(O)[nH]c12

bond	radicals formed	bond dissociation enthalpy (kcal/mol)
O-H	CC(=O)c1cccc2cc([O])[nH]c12 + hydrogen atom, [H]	71.6
C-C	methyl radical, [CH3] + O=[C]c1cccc2cc(O)[nH]c12	86.5
N-H	CC(=O)c1cccc2c1[N]C(O)=C2 + hydrogen atom, [H]	88.8
C-H	[CH2]C(=O)c1cccc2cc(O)[nH]c12 + hydrogen atom, [H]	96.6
C-C	acetyl radical, C[C]=O + Oc1cc2ccc[c]c2[nH]1	104.4
C-H	CC(=O)c1[c]ccc2cc(O)[nH]c12 + hydrogen atom, [H]	112.6
C-H	CC(=O)c1cc[c]c2cc(O)[nH]c12 + hydrogen atom, [H]	113.0
C-H	CC(=O)c1c[c]cc2cc(O)[nH]c12 + hydrogen atom, [H]	113.1
C-O	CC(=O)c1cccc2c[c][nH]c12 + hydroxyl radical, [OH]	117.3
C-H	CC(=O)c1cccc2[c]c(O)[nH]c12 + hydrogen atom, [H]	120.9